Acidities of Oc1ccc2cc(O)oc2c1, calculated (gas phase, 298.15 K, ±2 kJ/mol)

ion formed: atom; deprotonation enthalpy (kJ/mol)
- [O-]c1cc2ccc(O)cc2o1: O; 1376.8
- [O-]c1ccc2cc(O)oc2c1: O; 1453.4